Computed reaction enthalpies from bond strengths (isolated molecules, 298.15 K, bond dissociation enthalpies in kcal/mol, ±0.5 kcal/mol)

CC(=O)Oc1nc(C(=O)O)cs1 + [H][H] → CC(=O)Oc1nccs1 + O=CO: ΔH -1.1 kcal/mol
  broken: C-C in CC(=O)Oc1nc(C(=O)O)cs1 108.0, H-H in [H][H] 104.1
  formed: C-H in CC(=O)Oc1nccs1 114.8, C-H in O=CO 98.4